Reaction energies (computed, isolated molecules, 298.15 K, machine-learned potential, ±0.5 kcal/mol)

reaction: type | ΔH (kcal/mol)
C=CC(C=O)CO + hydrogen bromide (Br) ⇌ CC(Br)C(C=O)CO: addition of hydrogen bromide to the C=C bond | -17.6
C=CC(C=O)CO + chlorine (ClCl) ⇌ C=CC(Cl)(C=O)CO + hydrogen chloride (Cl): chlorination of a saturated carbon | -29.9